**Computed enthalpies of isomers (gas phase, 298.15 K)**

**C7H9ClO2S (±0.5 kcal/mol)**

| isomer | enthalpy above the lowest of these (kcal/mol) |
| --- | --- |
| C=C[C@@H](CC(=O)O)S/C=C\Cl | 2.5 |
| C=C[C@@H](CCl)S/C=C\C(=O)O | 0.0 |
| C=C[C@@H](S/C=C\Cl)C(=O)OC | 14.9 |
| CS(=O)(=O)/C=C/C=C/C=C\Cl | 27.0 |

**C8H10N2O (±0.5 kcal/mol)**

| isomer | enthalpy above the lowest of these (kcal/mol) |
| --- | --- |
| CN(C(N)=O)c1ccccc1 | 0.0 |
| CCc1ncc2c(n1)OCC2 | 16.3 |
| c1cc2c(nn1)CCOCC2 | 46.0 |
| C#CCC[C@@](N)(C#N)C(C)=O | 63.1 |
| NCCC(=O)c1ccncc1 | 21.0 |
| OCc1ncc(C2CC2)cn1 | 39.3 |
| Nc1ccc([C@@H]2O[C@@H]2N)cc1 | 33.7 |
| CO[N@@]1C[C@@H]1c1ccncc1 | 84.7 |
| CC(=O)c1cc(C2CC2)n[nH]1 | 40.6 |
| CC(=O)NCc1ccncc1 | 7.3 |
| NC(=O)CCc1ccncc1 | 2.0 |
| N/C=C(\O)Cc1ccncc1 | 27.4 |

**C9H7N5S (±0.7 kcal/mol)**

| isomer | enthalpy above the lowest of these (kcal/mol) |
| --- | --- |
| c1cc2nnn(Cc3ccsc3)c2nn1 | 17.0 |
| C(#CN1CNc2sncc21)c1cn[nH]c1 | 48.0 |
| c1cc2snnc2cc1Cc1cnn[nH]1 | 0.0 |

**C6H8F3NO2 (±0.5 kcal/mol)**

| isomer | enthalpy above the lowest of these (kcal/mol) |
| --- | --- |
| O=CN1CCO[C@@H](C(F)(F)F)C1 | 27.9 |
| O=C(O)N1CC[C@@H](C(F)(F)F)C1 | 0.0 |

**C9H18FNS (±0.5 kcal/mol)**

| isomer | enthalpy above the lowest of these (kcal/mol) |
| --- | --- |
| CS[C@@H]1C[C@@H](N)C[C@@]1(F)C(C)C | 0.0 |
| CS[C@@]1(C(C)(C)C)CCN[C@H]1F | 7.3 |
| CCN(C)[C@@H]1CC[C@H](F)CCS1 | 14.2 |

**C6H8ClNO (±0.19 kcal/mol)**

| isomer | enthalpy above the lowest of these (kcal/mol) |
| --- | --- |
| C=C[C@@H](C=O)N/C=C/Cl | 1.6 |
| C=C[C@@H](C=O)N/C=C\Cl | 0.0 |